## Isomers (calculated, isolated molecules, 298.15 K)

### C7H11N9S (±0.7 kcal/mol)

isomer: relative enthalpy (kcal/mol)
NNc1nscc1[C@H](NN)c1nncc(N)n1: 0.0
CC(C)N(C)/C(=N\c1nnns1)n1cnnn1: 12.5

### C14H20O2Si (±0.3 kcal/mol)

C[Si](C)(C)C(=O)/C=C/[C@H](O)Cc1ccccc1: 0.0
C[Si](C)(C)C(=O)/C=C\[C@H](O)Cc1ccccc1: 1.8

### C9H9N5 (±0.6 kcal/mol)

c1cnc2c3c(nnc2n1)NCCC3: 0.0
CN(c1ccccn1)c1nccnn1: 9.7
C(=C\n1cnnc1)/Cc1cncnc1: 15.0

### C19H26N2O3 (±0.3 kcal/mol)

O=[N+]([O-])c1ccccc1/N=C/[C@H]1CCCC[C@@H]1OC1CCCCC1: 0.0
O=[N+]([O-])c1ccccc1/N=C/[C@H]1CCCC[C@H]1OC1CCCCC1: 1.9
O=[N+]([O-])c1ccccc1/N=C\[C@H]1CCCC[C@@H]1OC1CCCCC1: 2.7
O=[N+]([O-])c1ccccc1/N=C\[C@H]1CCCC[C@H]1OC1CCCCC1: 3.7

### C8H12O2 (±0.2 kcal/mol)

C=C[C@H]1CCC(=O)[C@@H](O)C1: 0.0
C=C[C@H]1CCC(=O)[C@H](O)C1: 1.2

### C4H8BrN (±0.16 kcal/mol)

CN(C)/C=C/Br: 0.0
CN(C)/C=C\Br: 3.0